Tautomers, computed (isolated molecules, 298.15 K, ±0.5 kcal/mol)

| tautomer A | tautomer B | ΔH (A to B) (kcal/mol) | ΔG (A to B) (kcal/mol) |
| --- | --- | --- | --- |
| C#CCNC(O)C(=N)SC | C#CCNC(=O)C(N)SC | -18.4 | -18.5 |
| C#CCN=C(O)C(N)SC | C#CCNC(=O)C(N)SC | -14.3 | -14.2 |
| C#CCNC(O)=C(N)SC | C#CCNC(=O)C(N)SC | -17.9 | -17.9 |
| C#CCNC(O)=C(N)[N+](=O)[O-] | C#CCNC(=O)C(N)[N+](=O)[O-] | -8.6 | -9.8 |
| C#CCN=C(O)C(N)[N+](=O)[O-] | C#CCNC(=O)C(N)[N+](=O)[O-] | -14.6 | -14.9 |
| C#CCNC(=O)C(N)=[N+]([O-])O | C#CCNC(=O)C(N)[N+](=O)[O-] | -4.1 | -4.7 |
| C#CCN=C(O)C(N)=[N+]([O-])O | C#CCNC(=O)C(N)[N+](=O)[O-] | -17.5 | -18.5 |
| C#CCNC(O)=C(N)c1ccccc1 | C#CCNC(=O)C(N)c1ccccc1 | -20.3 | -20.7 |
| C#CCN=C(O)C(N)c1ccccc1 | C#CCNC(=O)C(N)c1ccccc1 | -13.2 | -13.5 |
| C#CCNC(O)C(=N)c1ccccc1 | C#CCNC(=O)C(N)c1ccccc1 | -19.5 | -20.0 |
| C#CCNC(O)=CN | C#CCNC(=O)CN | -24.9 | -24.9 |
| C#CCN=C(O)CN | C#CCNC(=O)CN | -13.3 | -13.8 |
| C#CCNC(O)C=N | C#CCNC(=O)CN | -22.7 | -23.3 |
| C=C(C)C(N)=C(O)NCCC#N | C=C(C)C(N)C(=O)NCCC#N | -24.6 | -24.5 |
| C=C(C)C(=N)C(O)NCCC#N | C=C(C)C(N)C(=O)NCCC#N | -22.4 | -22.4 |
| C=C(C)C(N)C(O)=NCCC#N | C=C(C)C(N)C(=O)NCCC#N | -13.6 | -13.8 |
| C=C(C)C(N)=C(O)NCCO | C=C(C)C(N)C(=O)NCCO | -22.3 | -22.9 |
| C=C(C)C(=N)C(O)NCCO | C=C(C)C(N)C(=O)NCCO | -21.2 | -21.8 |
| C=C(C)C(N)C(O)=NCCO | C=C(C)C(N)C(=O)NCCO | -13.2 | -13.0 |
| C=C(C)C(=N)C(O)NCc1ccc(Cl)cc1 | C=C(C)C(N)C(=O)NCc1ccc(Cl)cc1 | -23.0 | -23.6 |
| C=C(C)C(N)=C(O)NCc1ccc(Cl)cc1 | C=C(C)C(N)C(=O)NCc1ccc(Cl)cc1 | -23.7 | -23.6 |
| C=C(C)C(N)C(O)=NCc1ccc(Cl)cc1 | C=C(C)C(N)C(=O)NCc1ccc(Cl)cc1 | -13.5 | -13.7 |
| C=C(C)CNC(O)=C(N)C(C)(C)C | C=C(C)CNC(=O)C(N)C(C)(C)C | -27.7 | -27.3 |
| C=C(C)CN=C(O)C(N)C(C)(C)C | C=C(C)CNC(=O)C(N)C(C)(C)C | -13.2 | -13.2 |
| C=C(C)CNC(O)C(=N)C(C)(C)C | C=C(C)CNC(=O)C(N)C(C)(C)C | -20.9 | -21.1 |